Isomers, calculated (isolated molecules, 298.15 K, from a machine-learned potential, ±0.2 kcal/mol)

C9H8ClNO2:

{"isomer": "O=C(Cl)/C=C/[C@@H](O)c1ccncc1", "relative_enthalpy_kcal_per_mol": 0.0}
{"isomer": "O=C(Cl)/C=C\\[C@@H](O)c1ccncc1", "relative_enthalpy_kcal_per_mol": 1.3}

C13H15FN2O5S:

{"isomer": "NS(=O)(=O)[C@@]1(C(=O)CF)CC[C@H](C(=O)Oc2cccnc2)C1", "relative_enthalpy_kcal_per_mol": 0.0}
{"isomer": "NS(=O)(=O)[C@@]1(C(=O)CF)CC[C@@H](C(=O)Oc2cccnc2)C1", "relative_enthalpy_kcal_per_mol": 2.0}

C9H11FSi:

{"isomer": "Fc1ccc(C/C=C/[SiH3])cc1", "relative_enthalpy_kcal_per_mol": 0.0}
{"isomer": "Fc1ccc(C/C=C\\[SiH3])cc1", "relative_enthalpy_kcal_per_mol": 1.9}

C6H10NOP:

{"isomer": "CP(C)/N=C/C=C/C=O", "relative_enthalpy_kcal_per_mol": 0.0}
{"isomer": "CP(C)/N=C/C=C\\C=O", "relative_enthalpy_kcal_per_mol": 3.3}
{"isomer": "CP(C)/N=C\\C=C\\C=O", "relative_enthalpy_kcal_per_mol": 4.0}
{"isomer": "CP(C)/N=C\\C=C/C=O", "relative_enthalpy_kcal_per_mol": 6.2}